**Conformers, computed (gas phase, atoms numbered as in the SMILES, hydrogens last, from a machine-learned potential, ±0.1 kcal/mol)**

CC(C)(C)[C@@]1(Br)c2ccsc2[C@H](S)[C@H]1Cl

conformer,shape,relative energy (kcal/mol)
1,C1-C2-C5-Br6 172°; C11-C12-S13-H28 174°,0.00
2,C1-C2-C5-Br6 -47°; C11-C12-S13-H28 -52°,2.05
3,C1-C2-C5-Br6 -164°; C11-C12-S13-H28 112°,3.60

CC(C)(C)[C@@]1(C#Cc2[nH]cc3c2NCC3)CCCN1

conformer,shape,relative energy (kcal/mol)
1,C1-C2-C5-C6 63°,0.00
2,C1-C2-C5-C6 52°,1.86

CC(C)(C)[C@@]1(C#N)C[C@@H](C(=O)C[C@H]2CCCS[C@@H]2O)C[C@H]1F

conformer,shape,relative energy (kcal/mol)
1,C1-C2-C5-C6 -48°; C8-C9-C10-O11 115°; C9-C10-C12-C13 155°; C10-C12-C13-C14 170°; S17-C18-O19-H45 172°; C12 on C13 axial; O19 on C18 axial,0.00
2,C1-C2-C5-C6 -167°; C8-C9-C10-O11 120°; C9-C10-C12-C13 -167°; C10-C12-C13-C14 70°; S17-C18-O19-H45 -174°; C12 on C13 axial; O19 on C18 axial,1.63
3,C1-C2-C5-C6 70°; C8-C9-C10-O11 129°; C9-C10-C12-C13 -162°; C10-C12-C13-C14 72°; S17-C18-O19-H45 -174°; C12 on C13 axial; O19 on C18 axial,1.66
4,C1-C2-C5-C6 -168°; C8-C9-C10-O11 16°; C9-C10-C12-C13 -165°; C10-C12-C13-C14 71°; S17-C18-O19-H45 45°,1.89
5,C1-C2-C5-C6 70°; C8-C9-C10-O11 -128°; C9-C10-C12-C13 153°; C10-C12-C13-C14 159°; S17-C18-O19-H45 -61°,2.61

CC(C)(C)[C@@]1(C#N)C[C@H](C(=O)C[C@@H]2CCCS[C@H]2O)C[C@@H]1F

conformer,shape,relative energy (kcal/mol)
1,C1-C2-C5-C6 171°; C8-C9-C10-O11 14°; C9-C10-C12-C13 149°; C10-C12-C13-C14 80°; S17-C18-O19-H45 -86°; C12 on C13 equatorial; O19 on C18 equatorial; hydrogen bond O19-H···N7 2.15 Å,0.00
2,C1-C2-C5-C6 -69°; C8-C9-C10-O11 11°; C9-C10-C12-C13 156°; C10-C12-C13-C14 -65°; S17-C18-O19-H45 -46°; C12 on C13 axial; O19 on C18 axial,1.04
3,C1-C2-C5-C6 -69°; C8-C9-C10-O11 14°; C9-C10-C12-C13 -163°; C10-C12-C13-C14 -168°; S17-C18-O19-H45 -53°; C12 on C13 axial; O19 on C18 axial,1.41
4,C1-C2-C5-C6 50°; C8-C9-C10-O11 17°; C9-C10-C12-C13 -142°; C10-C12-C13-C14 -162°; S17-C18-O19-H45 70°; C12 on C13 equatorial; O19 on C18 equatorial,1.76

CC(C)(C)[C@@]1(C#N)CCCCCCS1

conformer,shape,relative energy (kcal/mol)
1,C1-C2-C5-C6 172°,0.00
2,C1-C2-C5-C6 -57°,0.13
3,C1-C2-C5-C6 -66°,0.67
4,C1-C2-C5-C6 -60°,1.40
5,C1-C2-C5-C6 176°,2.80

CC(C)(C)[C@@]1(C#N)N[C@@](/C=N\O)(B(O)OCN)CCO1

conformer,shape,relative energy (kcal/mol)
1,C1-C2-C5-C6 -65°; N8-C9-C10-N11 67°; C10-N11-O12-H32 167°; N8-C9-B13-O14 19°; C9-B13-O14-H33 -4°; C2 on C5 equatorial; C6 on C5 axial; C10 on C9 axial; B13 on C9 equatorial; hydrogen bond N8-H···O12 2.20 Å; hydrogen bond O14-H···N8 2.16 Å,0.00
2,C1-C2-C5-C6 175°; N8-C9-C10-N11 69°; C10-N11-O12-H32 179°; N8-C9-B13-O14 11°; C9-B13-O14-H33 167°; C2 on C5 equatorial; C6 on C5 axial; C10 on C9 axial; B13 on C9 equatorial; hydrogen bond O14-H···N17 1.96 Å,2.48
3,C1-C2-C5-C6 175°; N8-C9-C10-N11 165°; C10-N11-O12-H32 -175°; N8-C9-B13-O14 105°; C9-B13-O14-H33 8°; C2 on C5 equatorial; C6 on C5 axial; C10 on C9 axial; B13 on C9 equatorial,5.46
4,C1-C2-C5-C6 179°; N8-C9-C10-N11 62°; C10-N11-O12-H32 -40°; N8-C9-B13-O14 -167°; C9-B13-O14-H33 -176°; C2 on C5 equatorial; C6 on C5 axial; C10 on C9 axial; B13 on C9 equatorial; hydrogen bond O12-H···N8 1.91 Å,8.32